# Geometry and vibrations, computed (gas phase, Å, at the energy minimum)

## C=C(CO/C=C/O)CC(C)=O, C8H12O3

23
C8H12O3
O -2.5852 -1.0070 -2.7610
C -0.6722 0.2667 -2.1098
H -2.0771 -1.0913 -3.5712
H -0.1486 0.0540 -3.0330
C 1.8516 0.0214 1.1896
C -1.6625 0.3211 1.7866
H 3.9463 -0.3996 1.2433
H 3.1076 -0.9399 -0.2270
H 0.5242 -1.1572 0.0135
C 0.4881 -0.6051 0.9564
C -0.5360 1.4866 -0.0824
H -2.4455 -0.0601 -0.9643
O 1.9776 1.1455 1.6198
H -1.7082 -0.4300 2.5626
C 3.0360 -0.8470 0.8575
C -0.6382 0.3808 0.9368
H 0.3308 -1.3459 1.7444
O 0.0745 1.0686 -1.2960
H -1.5208 1.9161 -0.2860
H 0.1230 2.2620 0.3004
H 2.9045 -1.8506 1.2613
C -1.8928 -0.2208 -1.8743
H -2.4773 1.0314 1.7327

Vibrational wavenumbers, cm⁻¹: 28, 50, 66, 101, 127, 142, 152, 229, 257, 296, 326, 372, 390, 406, 454, 467, 548, 620, 642, 699, 797, 834, 855, 875, 917, 923, 963, 989, 1004, 1049, 1057, 1124, 1189, 1194, 1219, 1290, 1303, 1322, 1344, 1363, 1380, 1398, 1409, 1442, 1468, 1475, 1487, 1496, 1707, 1722, 1778, 3032, 3034, 3044, 3078, 3115, 3124, 3141, 3165, 3180, 3230, 3250, 3831
Zero-point energy: 496.2 kJ/mol
Entropy at 298.15 K (vibrations below 60 cm^-1 counted as 60): 464.8 J/(mol K)
Rotational constants (GHz): 1.719, 0.630, 0.568

## C=C(CO/C=C\O)CC(C)=O, C8H12O3

23
C8H12O3
H -0.5587 -3.0173 1.1168
C -0.6397 1.6003 2.1773
H 0.3726 -1.5632 1.5373
O 1.0813 0.1917 -0.4520
H 2.5381 -0.2433 -3.4210
C -1.1816 -1.2254 0.1495
H 0.1686 1.9944 -0.8470
C -0.6243 -1.9568 1.3372
O 0.7877 -1.1557 -2.9384
H -2.0032 0.5795 -0.5878
H 2.8272 0.9874 -1.3264
C 0.5404 1.4249 0.0117
C 1.8059 -0.3264 -2.6329
C -1.6528 0.2038 0.3738
H 0.1641 -1.2204 -2.2010
H -1.4772 1.3978 2.8306
H 1.3106 2.0155 0.5150
C 1.9732 0.3446 -1.4924
O -1.2680 -1.7481 -0.9423
H -2.4979 0.1654 1.0646
H 0.1505 2.2316 2.5593
H -1.2294 -1.7832 2.2261
C -0.5876 1.1028 0.9418

Vibrational wavenumbers, cm⁻¹: 28, 62, 77, 101, 124, 131, 137, 186, 257, 292, 363, 387, 431, 513, 525, 553, 610, 624, 717, 745, 770, 805, 877, 901, 913, 938, 996, 1004, 1020, 1040, 1066, 1096, 1154, 1180, 1247, 1254, 1264, 1301, 1338, 1372, 1386, 1395, 1429, 1458, 1470, 1471, 1486, 1515, 1707, 1730, 1765, 3002, 3042, 3049, 3054, 3105, 3122, 3146, 3166, 3183, 3228, 3236, 3706
Zero-point energy: 497.9 kJ/mol
Entropy at 298.15 K (vibrations below 60 cm^-1 counted as 60): 459.7 J/(mol K)
Rotational constants (GHz): 1.484, 0.877, 0.638